Calculated positions (Å), relaxed molecules. Atoms in no particular order

Positions:
H1 2.408 0.332 0.561
O2 0.360 -1.596 0.497
O3 -2.009 0.548 0.040
H4 -1.376 -1.214 2.402
H5 -0.045 1.726 -0.668
S6 1.115 -1.119 -0.630
C7 1.695 0.516 -0.247
H8 1.259 -1.852 -3.335
C9 0.314 -1.356 -3.169
H10 -2.034 0.233 3.163
H11 -0.464 2.110 1.915
H12 1.183 2.479 0.324
C13 -0.160 1.192 1.402
H14 2.253 0.839 -1.125
O15 2.246 -1.868 -1.095
H16 -0.931 -0.397 -1.708
H17 -0.378 -1.263 -3.994
H18 -3.029 -0.686 1.998
C19 -0.002 -0.887 -1.966
C20 -2.025 -0.353 2.244
C21 0.644 1.546 0.156
H22 0.430 0.618 2.118
C23 -1.455 0.453 1.114

Bonds of each atom but hydrogen, with their lengths:
O2: S6 1.438
O3: C23 1.212
S6: O2 1.438, C7 1.777, O15 1.434, C19 1.757
C7: H1 1.093, S6 1.777, H14 1.089, C21 1.526
C9: H8 1.080, H17 1.081, C19 1.329
C13: H11 1.095, C21 1.525, H22 1.091, C23 1.519
O15: S6 1.434
C19: S6 1.757, C9 1.329, H16 1.082
C20: H4 1.090, H10 1.090, H18 1.086, C23 1.500
C21: H5 1.089, C7 1.526, H12 1.091, C13 1.525
C23: O3 1.212, C13 1.519, C20 1.500

Double bonds: O2=S6, O3=C23, S6=O15, C9=C19

SMILES: C=CS(=O)(=O)CCCC(C)=O

Atoms in the order of the SMILES: C9, C19, S6, O2, O15, C7, C21, C13, C23, C20, O3


Positions:
C1 1.484 -0.722 -0.888
O2 -1.212 -0.499 -2.419
C3 0.151 -1.989 2.536
S4 -0.686 1.864 -1.327
H5 -0.125 -0.260 3.970
C6 1.267 -0.162 2.194
C7 1.159 0.037 -1.943
H8 2.119 -0.152 2.871
H9 -2.948 1.395 -1.761
H10 1.278 0.729 1.571
C11 -0.056 -0.504 2.913
H12 2.094 -2.099 1.375
H13 -0.713 -2.542 2.179
H14 -2.245 2.534 -2.958
O15 -0.563 -1.722 -0.172
O16 -0.800 1.393 0.025
H17 2.539 -0.849 -0.676
C18 0.574 -1.368 0.097
H19 -0.142 0.900 -3.391
C20 -0.211 0.457 -2.396
H21 -0.902 -0.074 2.383
O22 0.201 2.954 -1.628
H23 0.647 -2.546 3.328
C24 -2.305 2.257 -1.909
H25 1.971 0.474 -2.508
H26 -2.633 3.102 -1.309
C27 1.161 -1.541 1.466
H28 -1.109 -1.062 -1.623

Bonds of each atom but hydrogen, with their lengths:
C1: C7 1.340, H17 1.084, C18 1.489
O2: C20 1.384, H28 0.980
C3: C11 1.546, H13 1.086, H23 1.088, C27 1.538
S4: O16 1.436, C20 1.830, O22 1.437, C24 1.765
C6: H8 1.088, H10 1.087, C11 1.544, C27 1.563
C7: C1 1.340, C20 1.503, H25 1.081
C11: C3 1.546, H5 1.087, C6 1.544, H21 1.087
O15: C18 1.221
O16: S4 1.436
C18: C1 1.489, O15 1.221, C27 1.500
C20: O2 1.384, S4 1.830, C7 1.503, H19 1.091
O22: S4 1.437
C24: S4 1.765, H9 1.086, H14 1.087, H26 1.087
C27: C3 1.538, C6 1.563, H12 1.091, C18 1.500

Double bonds: C1=C7, S4=O16, S4=O22, O15=C18

SMILES: CS(=O)(=O)[C@H](O)/C=C\C(=O)C1CCC1

Atoms in the order of the SMILES: C24, S4, O16, O22, C20, O2, C7, C1, C18, O15, C27, C3, C11, C6